Calculated reaction energies (isolated molecules, 298.15 K, ±0.3 to 0.6 kcal/mol)

reaction: type | reaction enthalpy (kcal/mol)
C[N+](C)([O-])CC[N+](=O)[O-] + chlorine, ClCl = C[N+](C)([O-])CC(Cl)[N+](=O)[O-] + hydrogen chloride, Cl: chlorination of a saturated carbon | -23.0
C[N+](C)([O-])CC[N+](=O)[O-] + chlorine, ClCl = C[N+]([O-])(CCl)CC[N+](=O)[O-] + hydrogen chloride, Cl: chlorination of a saturated carbon | -27.4
acetylene, C#C + hydrogen, [H][H] = ethylene, C=C: hydrogenation of the C#C bond to C=C | -42.0
dihydroxyborylacetylene, C#CB(O)O + hydrogen, [H][H] = C=CB(O)O: hydrogenation of the C#C bond to C=C | -35.4
bromoacetylene, C#CBr + hydrogen, [H][H] = C=CBr: hydrogenation of the C#C bond to C=C | -49.2
bromoacetylene, C#CBr + hydrogen chloride, Cl = chloroacetylene, C#CCl + hydrogen bromide, Br: exchange of bromine for chlorine | 1.5
propyne, C#CC + chlorine, ClCl = chloromethylacetylene, C#CCCl + hydrogen chloride, Cl: chlorination of a saturated carbon | -23.3
propyne, C#CC + hydrogen, [H][H] = propene, C=CC: hydrogenation of the C#C bond to C=C | -39.6
ethynylacetylene, C#CC#C + hydrogen, [H][H] = vinylacetylene, C#CC=C: hydrogenation of the C#C bond to C=C | -40.5
ethynylacetylene, C#CC#C + methane, C = acetylene, C#C + propyne, C#CC: exchange of groups with methane | 6.9